Computed conformers (isolated molecules, atoms numbered as in the SMILES, hydrogens last, ±0.4 kJ/mol)

**C=C[C@@H](C[C@@H](C=C)C(=C)C)c1ccc(C#N)cc1**

conformer: shape | energy above the lowest (kJ/mol)
1: C1-C2-C3-C4 -129°; C2-C3-C4-C5 -175°; C3-C4-C5-C6 62°; C4-C5-C6-C7 -119°; C4-C5-C8-C9 -15° | 0.0
2: C1-C2-C3-C4 -3°; C2-C3-C4-C5 -176°; C3-C4-C5-C6 64°; C4-C5-C6-C7 -127°; C4-C5-C8-C9 116° | 2.0
3: C1-C2-C3-C4 -12°; C2-C3-C4-C5 -71°; C3-C4-C5-C6 176°; C4-C5-C6-C7 5°; C4-C5-C8-C9 124° | 3.7
4: C1-C2-C3-C4 -12°; C2-C3-C4-C5 -71°; C3-C4-C5-C6 177°; C4-C5-C6-C7 -122°; C4-C5-C8-C9 119° | 5.1
5: C1-C2-C3-C4 -9°; C2-C3-C4-C5 -73°; C3-C4-C5-C6 168°; C4-C5-C6-C7 -120°; C4-C5-C8-C9 -23° | 5.6

**CN(CO)c1scnc1S(N)(=O)=O**

1: C1-N2-C3-O4 -80°; N2-C3-O4-H19 -73°; C1-N2-C5-S6 -16°; N8-C9-S10-N11 32°; C9-S10-N11-H21 66°; hydrogen bond O4-H···O12 1.97 Å | 0.0
2: C1-N2-C3-O4 -81°; N2-C3-O4-H19 -71°; C1-N2-C5-S6 -27°; N8-C9-S10-N11 -40°; C9-S10-N11-H21 -69°; hydrogen bond O4-H···O12 2.07 Å | 8.2
3: C1-N2-C3-O4 176°; N2-C3-O4-H19 -47°; C1-N2-C5-S6 57°; N8-C9-S10-N11 10°; C9-S10-N11-H21 -61°; hydrogen bond O4-H···O13 1.97 Å | 14.4
4: C1-N2-C3-O4 -54°; N2-C3-O4-H19 -41°; C1-N2-C5-S6 -132°; N8-C9-S10-N11 -22°; C9-S10-N11-H21 61°; hydrogen bond O4-H···O13 2.01 Å | 14.6

**N#CC(F)(F)c1oc(Br)cc1B(O)O**

1: C2-C3-C6-O7 38°; C10-C11-B12-O13 2°; C11-B12-O13-H16 180°; C11-B12-O14-H17 2° | 0.0
2: C2-C3-C6-O7 122°; C10-C11-B12-O13 -3°; C11-B12-O13-H16 180°; C11-B12-O14-H17 177° | 13.6
3: C2-C3-C6-O7 1°; C10-C11-B12-O13 -180°; C11-B12-O13-H16 -180°; C11-B12-O14-H17 -180° | 16.2

**CC(=O)Sc1c(N(C)C)ccc(/C=N/O)c1Br**

1: C1-C2-S4-C5 -169°; C2-S4-C5-C6 -111°; C5-C6-N7-C8 -158°; C11-C12-C13-N14 -14°; C13-N14-O15-H30 179° | 0.0
2: C1-C2-S4-C5 -174°; C2-S4-C5-C6 65°; C5-C6-N7-C8 -154°; C11-C12-C13-N14 -9°; C13-N14-O15-H30 179° | 1.4
3: C1-C2-S4-C5 174°; C2-S4-C5-C6 -65°; C5-C6-N7-C8 154°; C11-C12-C13-N14 -5°; C13-N14-O15-H30 180° | 1.6
4: C1-C2-S4-C5 -42°; C2-S4-C5-C6 -44°; C5-C6-N7-C8 -74°; C11-C12-C13-N14 8°; C13-N14-O15-H30 -180° | 6.8
5: C1-C2-S4-C5 -175°; C2-S4-C5-C6 -102°; C5-C6-N7-C8 60°; C11-C12-C13-N14 -3°; C13-N14-O15-H30 -180° | 15.7

**CC(=O)Sc1c(N(C)C)ccc(/C=N\O)c1Br**

1: C1-C2-S4-C5 -169°; C2-S4-C5-C6 -112°; C5-C6-N7-C8 71°; C11-C12-C13-N14 -38°; C13-N14-O15-H30 -176° | 0.0
2: C1-C2-S4-C5 169°; C2-S4-C5-C6 111°; C5-C6-N7-C8 -71°; C11-C12-C13-N14 -37°; C13-N14-O15-H30 -175° | 0.9
3: C1-C2-S4-C5 172°; C2-S4-C5-C6 -64°; C5-C6-N7-C8 154°; C11-C12-C13-N14 -39°; C13-N14-O15-H30 -176° | 1.7
4: C1-C2-S4-C5 173°; C2-S4-C5-C6 -64°; C5-C6-N7-C8 154°; C11-C12-C13-N14 38°; C13-N14-O15-H30 175° | 1.9
5: C1-C2-S4-C5 41°; C2-S4-C5-C6 45°; C5-C6-N7-C8 -155°; C11-C12-C13-N14 -38°; C13-N14-O15-H30 -176° | 6.9

**CC(=O)Nc1ccc(CC(C)C)cn1**

1: C1-C2-N4-C5 179°; C2-N4-C5-C6 0°; C7-C8-C9-C10 74°; C8-C9-C10-C11 -175° | 0.0
2: C1-C2-N4-C5 179°; C2-N4-C5-C6 0°; C7-C8-C9-C10 -72°; C8-C9-C10-C11 -63° | 0.0
3: C1-C2-N4-C5 -177°; C2-N4-C5-C6 -2°; C7-C8-C9-C10 72°; C8-C9-C10-C11 -174° | 0.1
4: C1-C2-N4-C5 179°; C2-N4-C5-C6 2°; C7-C8-C9-C10 -86°; C8-C9-C10-C11 64° | 2.5
5: C1-C2-N4-C5 1°; C2-N4-C5-C6 178°; C7-C8-C9-C10 73°; C8-C9-C10-C11 -174° | 15.8